**Acidities (computed, gas phase, 298.15 K, ±0.5 kcal/mol)**

C[N+](C)([O-])CCC(=O)O:

| ion formed | atom | deprotonation enthalpy (kcal/mol) |
| --- | --- | --- |
| C[N+](C)([O-])CCC(=O)[O-] | O | 342.6 |
| C[N+](C)([O-])C[CH-]C(=O)O | C | 359.8 |

O=S(=O)(CCO)NCF:

| ion formed | atom | deprotonation enthalpy (kcal/mol) |
| --- | --- | --- |
| O=S(=O)(CCO)[N-]CF | N | 331.2 |
| O=S(=O)([CH-]CO)NCF | C | 358.4 |